Proton affinities (calculated, gas phase, 298.15 K, machine-learned potential, ±0.02 eV)

**O=C(CO)Cc1ccc(Cl)cc1**

{"ion_formed": "OCC(=[OH+])Cc1ccc(Cl)cc1", "atom": "O", "proton_affinity_ev": 8.668}

**CCC(C)c1ccc(N)cc1**

{"ion_formed": "CCC(C)c1ccc([NH3+])cc1", "atom": "N", "proton_affinity_ev": 9.256}

**CSc1nc(Br)ns1**

{"ion_formed": "CSc1[nH+]c(Br)ns1", "atom": "N", "proton_affinity_ev": 9.070}
{"ion_formed": "CSc1nc(Br)[nH+]s1", "atom": "N", "proton_affinity_ev": 8.920}
{"ion_formed": "C[SH+]c1nc(Br)ns1", "atom": "S", "proton_affinity_ev": 7.781}

**FCNCCl**

{"ion_formed": "FC[NH2+]CCl", "atom": "N", "proton_affinity_ev": 8.576}

**CCOc1nnc([N+](=O)[O-])c(OC2CCCNCC2)n1**

{"ion_formed": "CCOc1nnc([N+](=O)[O-])c(OC2CCC[NH2+]CC2)n1", "atom": "N", "proton_affinity_ev": 9.960}
{"ion_formed": "CCOc1nc(OC2CCCNCC2)c([N+](=O)[O-])n[nH+]1", "atom": "N", "proton_affinity_ev": 9.610}
{"ion_formed": "CCOc1n[nH+]c([N+](=O)[O-])c(OC2CCCNCC2)n1", "atom": "N", "proton_affinity_ev": 9.153}
{"ion_formed": "CCOc1nnc([N+](=O)[O-])c(OC2CCCNCC2)[nH+]1", "atom": "N", "proton_affinity_ev": 8.830}

**C#CCN(C)C=O**

{"ion_formed": "C#CCN(C)C=[OH+]", "atom": "O", "proton_affinity_ev": 9.115}